Tautomeric equilibria, calculated (gas phase, 298.15 K, machine-learned potential, ±0.4 kcal/mol)

tautomer A: tautomer B, ΔH (A to B) (kcal/mol), ΔG (A to B) (kcal/mol)
C=C(O)C1COC(O)C1: CC(=O)C1COC(O)C1, -11.6, -11.3
CC(O)=C1COC(O)C1: CC(=O)C1COC(O)C1, -10.4, -9.8
C=c1ccc(=CO)o1: Cc1ccc(C=O)o1, -18.6, -19.2
C=C1C=CC(C=O)O1: Cc1ccc(C=O)o1, -19.7, -19.7
S=c1[nH]c(Cl)co1: Sc1nc(Cl)co1, -0.3, -0.6
Cc1csc(=N)[nH]1: Cc1csc(N)n1, -11.5, -11.3